## Electron affinities of radicals (computed, gas phase, 298.15 K, from a machine-learned potential, ±2 kJ/mol)

| radical | anion | electron affinity (kJ/mol) |
| --- | --- | --- |
| [NH]c1ccc(C2C=COC=C2)cc1 | [NH-]c1ccc(C2C=COC=C2)cc1 | 165.4 |
| O=Cc1cccc([N]CC2CC2)c1 | O=Cc1cccc([N-]CC2CC2)c1 | 206.3 |